Computed geometry and vibrations (isolated molecules, Å, at the energy minimum):

CS(=O)(=O)CNC(=O)CCl, C4H8ClNO3S:

Harmonic vibrations (cm^-1): 28, 45, 75, 81, 163, 192, 211, 242, 311, 336, 382, 440, 457, 510, 535, 617, 646, 702, 770, 802, 876, 939, 969, 972, 1026, 1143, 1177, 1206, 1249, 1285, 1300, 1332, 1359, 1384, 1441, 1452, 1460, 1461, 1572, 1743, 3067, 3084, 3108, 3159, 3171, 3173, 3186, 3618
Zero-point energy: 3.624 eV
Entropy at 298.15 K (vibrations below 60 cm^-1 counted as 60): 446.6 J/(mol K)
Rotational constants (GHz): 1.912, 0.517, 0.462

18
CS(=O)(=O)CNC(=O)CCl C4H8ClNO3S
C -1.256 0.074 1.829
S -0.738 1.591 1.095
O 0.557 1.928 1.612
O -1.817 2.531 1.164
C -0.523 1.189 -0.641
N 0.578 0.307 -0.871
C 0.383 -1.022 -1.023
O -0.713 -1.552 -0.998
C 1.602 -1.893 -1.261
Cl 3.171 -1.061 -1.186
H -1.402 0.297 2.883
H -2.184 -0.247 1.367
H -0.477 -0.672 1.702
H -0.366 2.157 -1.115
H -1.442 0.736 -1.005
H 1.519 0.657 -0.790
H 1.603 -2.680 -0.514
H 1.505 -2.339 -2.246

CS(=O)(=O)CNC(=O)CF, C4H8FNO3S:

Harmonic vibrations (cm^-1): 38, 52, 74, 113, 177, 195, 217, 245, 310, 339, 414, 458, 494, 514, 541, 621, 664, 703, 780, 864, 969, 971, 1021, 1042, 1087, 1147, 1178, 1249, 1265, 1301, 1333, 1359, 1384, 1394, 1442, 1452, 1460, 1492, 1573, 1758, 3067, 3084, 3087, 3148, 3158, 3173, 3186, 3637
Zero-point energy: 3.672 eV
Entropy at 298.15 K (vibrations below 60 cm^-1 counted as 60): 437.0 J/(mol K)
Rotational constants (GHz): 2.267, 0.647, 0.589

18
CS(=O)(=O)CNC(=O)CF C4H8FNO3S
C -0.934 1.667 1.113
S 0.129 2.037 -0.244
O 1.481 2.079 0.235
O -0.419 3.140 -0.975
C -0.006 0.599 -1.311
N 0.580 -0.571 -0.736
C -0.181 -1.496 -0.107
O -1.392 -1.434 -0.001
C 0.572 -2.670 0.478
F 1.936 -2.556 0.277
H -0.579 0.773 1.617
H -1.946 1.532 0.746
H -0.871 2.529 1.774
H -1.059 0.422 -1.515
H 0.509 0.900 -2.222
H 1.581 -0.650 -0.679
H 0.378 -2.715 1.547
H 0.221 -3.583 0.003